## Computed conformers (isolated molecules, atoms numbered as in the SMILES, hydrogens last, ±0.1 kcal/mol)

### NS(=O)(=O)c1nscc1CS[C@@H]1C[C@H](Br)[C@H](C(F)F)O1

conformer  shape                                                                                                                              ΔE (kcal/mol)
1          H21-N1-S2-O3 50°; N1-S2-C5-N6 4°; C8-C9-C10-S11 -61°; C9-C10-S11-C12 -64°; C10-S11-C12-C13 -172°                                   0.00
2          H21-N1-S2-O3 39°; N1-S2-C5-N6 -106°; C8-C9-C10-S11 86°; C9-C10-S11-C12 143°; C10-S11-C12-C13 56°; hydrogen bond N1-H···O20 2.04 Å  0.89
3          H21-N1-S2-O3 -179°; N1-S2-C5-N6 -27°; C8-C9-C10-S11 36°; C9-C10-S11-C12 71°; C10-S11-C12-C13 46°                                   1.73
4          H21-N1-S2-O3 176°; N1-S2-C5-N6 -6°; C8-C9-C10-S11 -57°; C9-C10-S11-C12 -68°; C10-S11-C12-C13 -85°                                  1.93
5          H21-N1-S2-O3 -175°; N1-S2-C5-N6 22°; C8-C9-C10-S11 71°; C9-C10-S11-C12 78°; C10-S11-C12-C13 -175°                                  2.45

### CC(C)(C)[C@@H]1CC[C@H]([N+](=O)[O-])N1

conformer  shape                                ΔE (kcal/mol)
1          C1-C2-C5-C6 -64°; C7-C8-N9-O10 96°   0.00
2          C1-C2-C5-C6 -178°; C7-C8-N9-O10 51°  0.24
3          C1-C2-C5-C6 -58°; C7-C8-N9-O10 24°   0.32

### COC/C=C/[C@@H]1C[C@@H]1C(=O)OC

conformer  shape                                                                                         ΔE (kcal/mol)
1          C1-O2-C3-C4 -69°; O2-C3-C4-C5 118°; C4-C5-C6-C7 -151°; C7-C8-C9-O10 -19°; C8-C9-O11-C12 179°  0.00
2          C1-O2-C3-C4 70°; O2-C3-C4-C5 -122°; C4-C5-C6-C7 -149°; C7-C8-C9-O10 -18°; C8-C9-O11-C12 179°  0.12
3          C1-O2-C3-C4 -72°; O2-C3-C4-C5 122°; C4-C5-C6-C7 122°; C7-C8-C9-O10 -7°; C8-C9-O11-C12 177°    1.85
4          C1-O2-C3-C4 -70°; O2-C3-C4-C5 124°; C4-C5-C6-C7 -10°; C7-C8-C9-O10 -10°; C8-C9-O11-C12 180°   2.13
5          C1-O2-C3-C4 177°; O2-C3-C4-C5 122°; C4-C5-C6-C7 142°; C7-C8-C9-O10 0°; C8-C9-O11-C12 173°     3.35

### COC/C=C\[C@@H]1C[C@@H]1C(=O)OC

conformer  shape                                                                                          ΔE (kcal/mol)
1          C1-O2-C3-C4 -70°; O2-C3-C4-C5 120°; C4-C5-C6-C7 -151°; C7-C8-C9-O10 -17°; C8-C9-O11-C12 180°   0.00
2          C1-O2-C3-C4 -68°; O2-C3-C4-C5 -30°; C4-C5-C6-C7 -162°; C7-C8-C9-O10 -15°; C8-C9-O11-C12 179°   0.21
3          C1-O2-C3-C4 177°; O2-C3-C4-C5 141°; C4-C5-C6-C7 -154°; C7-C8-C9-O10 -17°; C8-C9-O11-C12 179°   0.46
4          C1-O2-C3-C4 175°; O2-C3-C4-C5 -122°; C4-C5-C6-C7 133°; C7-C8-C9-O10 166°; C8-C9-O11-C12 -173°  0.78
5          C1-O2-C3-C4 -75°; O2-C3-C4-C5 -119°; C4-C5-C6-C7 141°; C7-C8-C9-O10 -14°; C8-C9-O11-C12 176°   2.13